Computed reaction thermochemistry (gas phase, 298.15 K, from a machine-learned potential, ±0.03 eV)

reaction: ΔH (eV); Gibbs energy of reaction (eV)
CC(C)(C)C=CCCO + Br (hydrogen bromide) ⇌ CC(C)(C)C(Br)CCCO: -0.672; -0.189
CC(C)(C)C=CCCO + Cl (hydrogen chloride) ⇌ CC(C)(C)CC(Cl)CCO: -0.568; -0.095
CC(C)(C)C=CCCO + C=CC=C (1,3-butadiene) ⇌ CC(C)(C)C1CC=CCC1CCO: -1.384; -0.703
CC(C)(C)C=CCCO + O (water) ⇌ CC(C)(C)C(O)CCCO: -0.399; 0.116
Nc1ccc2nc(-c3ccccc3)[nH]c2c1 + ClCl (chlorine) ⇌ Nc1ccc2nc(-c3ccccc3)[nH]c2c1Cl + Cl (hydrogen chloride): -1.346; -1.314
Nc1ccc2nc(-c3ccccc3)[nH]c2c1 + O[N+](=O)[O-] (nitric acid) ⇌ Nc1ccc2nc(-c3ccccc3[N+](=O)[O-])[nH]c2c1 + O (water): -1.145; -1.059
Nc1ccc2nc(-c3ccccc3)[nH]c2c1 + O[N+](=O)[O-] (nitric acid) ⇌ Nc1ccc2nc(-c3ccc([N+](=O)[O-])cc3)[nH]c2c1 + O (water): -1.323; -1.254
Nc1ccc2nc(-c3ccccc3)[nH]c2c1 + ClCl (chlorine) ⇌ Nc1ccc2nc(-c3ccc(Cl)cc3)[nH]c2c1 + Cl (hydrogen chloride): -1.272; -1.245
COc1cccc(S(C)(=O)=O)c1 + ClCl (chlorine) ⇌ COc1ccc(Cl)c(S(C)(=O)=O)c1 + Cl (hydrogen chloride): -1.100; -1.069
COc1cccc(S(C)(=O)=O)c1 + ClCl (chlorine) ⇌ COc1cccc(S(=O)(=O)CCl)c1 + Cl (hydrogen chloride): -1.011; -0.980
COc1cccc(S(C)(=O)=O)c1 + O[N+](=O)[O-] (nitric acid) ⇌ COc1cc(S(C)(=O)=O)ccc1[N+](=O)[O-] + O (water): -0.993; -0.942
COc1cccc(S(C)(=O)=O)c1 + ClCl (chlorine) ⇌ COc1cc(Cl)cc(S(C)(=O)=O)c1 + Cl (hydrogen chloride): -1.227; -1.207